## Calculated effects of one substituent (isolated molecules, 298.15 K, from a machine-learned potential, ±0.5 kcal/mol)

### Bond dissociation enthalpy

{"substituent": "bromo", "molecule": "O=Cc1cccc(CCBr)c1", "product": "O=Cc1c[c]ccc1 + [CH2]CBr", "bond_dissociation_enthalpy_kcal_per_mol": 100.9}
{"substituent": "H", "molecule": "CCc1cccc(C=O)c1", "product": "[CH2]C + O=Cc1c[c]ccc1", "bond_dissociation_enthalpy_kcal_per_mol": 102.6}
{"substituent": "methylthio", "molecule": "CSCCc1cccc(C=O)c1", "product": "[CH2]CSC + O=Cc1c[c]ccc1", "bond_dissociation_enthalpy_kcal_per_mol": 102.7}
{"substituent": "dimethylamino", "molecule": "CN(C)CCc1cccc(C=O)c1", "product": "[CH2]CN(C)C + O=Cc1c[c]ccc1", "bond_dissociation_enthalpy_kcal_per_mol": 102.9}
{"substituent": "mercapto", "molecule": "O=Cc1cccc(CCS)c1", "product": "O=Cc1c[c]ccc1 + [CH2]CS", "bond_dissociation_enthalpy_kcal_per_mol": 102.9}
{"substituent": "methylsulfonyl", "molecule": "CS(=O)(=O)CCc1cccc(C=O)c1", "product": "[CH2]CS(C)(=O)=O + O=Cc1c[c]ccc1", "bond_dissociation_enthalpy_kcal_per_mol": 103.1}
{"substituent": "formyl", "molecule": "O=CCCc1cccc(C=O)c1", "product": "[CH2]CC=O + O=Cc1c[c]ccc1", "bond_dissociation_enthalpy_kcal_per_mol": 103.3}
{"substituent": "ethyl", "molecule": "CCCCc1cccc(C=O)c1", "product": "[CH2]CCC + O=Cc1c[c]ccc1", "bond_dissociation_enthalpy_kcal_per_mol": 103.3}
{"substituent": "isopropyl", "molecule": "CC(C)CCc1cccc(C=O)c1", "product": "[CH2]CC(C)C + O=Cc1c[c]ccc1", "bond_dissociation_enthalpy_kcal_per_mol": 103.5}
{"substituent": "trifluoromethyl", "molecule": "O=Cc1cccc(CCC(F)(F)F)c1", "product": "O=Cc1c[c]ccc1 + [CH2]CC(F)(F)F", "bond_dissociation_enthalpy_kcal_per_mol": 103.5}
{"substituent": "cyclopropyl", "molecule": "O=Cc1cccc(CCC2CC2)c1", "product": "O=Cc1c[c]ccc1 + [CH2]CC1CC1", "bond_dissociation_enthalpy_kcal_per_mol": 103.6}
{"substituent": "fluoro", "molecule": "O=Cc1cccc(CCF)c1", "product": "O=Cc1c[c]ccc1 + [CH2]CF", "bond_dissociation_enthalpy_kcal_per_mol": 103.9}
{"substituent": "methoxycarbonyl", "molecule": "COC(=O)CCc1cccc(C=O)c1", "product": "[CH2]CC(=O)OC + O=Cc1c[c]ccc1", "bond_dissociation_enthalpy_kcal_per_mol": 103.9}
{"substituent": "acetyl", "molecule": "CC(=O)CCc1cccc(C=O)c1", "product": "[CH2]CC(C)=O + O=Cc1c[c]ccc1", "bond_dissociation_enthalpy_kcal_per_mol": 103.9}
{"substituent": "aminomethyl", "molecule": "NCCCc1cccc(C=O)c1", "product": "[CH2]CCN + O=Cc1c[c]ccc1", "bond_dissociation_enthalpy_kcal_per_mol": 104.1}
{"substituent": "hydroxymethyl", "molecule": "O=Cc1cccc(CCCO)c1", "product": "O=Cc1c[c]ccc1 + [CH2]CCO", "bond_dissociation_enthalpy_kcal_per_mol": 104.1}
{"substituent": "hydroxy", "molecule": "O=Cc1cccc(CCO)c1", "product": "O=Cc1c[c]ccc1 + [CH2]CO", "bond_dissociation_enthalpy_kcal_per_mol": 104.2}
{"substituent": "cyano", "molecule": "N#CCCc1cccc(C=O)c1", "product": "[CH2]CC#N + O=Cc1c[c]ccc1", "bond_dissociation_enthalpy_kcal_per_mol": 104.2}
{"substituent": "carbamoyl", "molecule": "NC(=O)CCc1cccc(C=O)c1", "product": "[CH2]CC(N)=O + O=Cc1c[c]ccc1", "bond_dissociation_enthalpy_kcal_per_mol": 104.5}
{"substituent": "phenyl", "molecule": "O=Cc1cccc(CCc2ccccc2)c1", "product": "O=Cc1c[c]ccc1 + [CH2]Cc1ccccc1", "bond_dissociation_enthalpy_kcal_per_mol": 104.9}

{"substituent": "2-furyl", "molecule": "CCCCc1ccco1", "product": "[CH2]CC + [CH2]c1ccco1", "bond_dissociation_enthalpy_kcal_per_mol": 74.2}
{"substituent": "vinyl", "molecule": "C=CCCCC", "product": "[CH2]C=C + [CH2]CC", "bond_dissociation_enthalpy_kcal_per_mol": 74.5}
{"substituent": "2-thienyl", "molecule": "CCCCc1cccs1", "product": "[CH2]CC + [CH2]c1cccs1", "bond_dissociation_enthalpy_kcal_per_mol": 74.9}
{"substituent": "dimethylamino", "molecule": "CCCCN(C)C", "product": "[CH2]CC + [CH2]N(C)C", "bond_dissociation_enthalpy_kcal_per_mol": 80.6}
{"substituent": "methylthio", "molecule": "CCCCSC", "product": "[CH2]CC + [CH2]SC", "bond_dissociation_enthalpy_kcal_per_mol": 81.3}
{"substituent": "mercapto", "molecule": "CCCCS", "product": "[CH2]CC + [CH2]S", "bond_dissociation_enthalpy_kcal_per_mol": 83.1}
{"substituent": "carboxy", "molecule": "CCCCC(=O)O", "product": "[CH2]CC + [CH2]C(=O)O", "bond_dissociation_enthalpy_kcal_per_mol": 86.1}
{"substituent": "cyclopropyl", "molecule": "CCCCC1CC1", "product": "[CH2]CC + [CH2]C1CC1", "bond_dissociation_enthalpy_kcal_per_mol": 86.1}
{"substituent": "tert-butyl", "molecule": "CCCCC(C)(C)C", "product": "[CH2]CC + [CH2]C(C)(C)C", "bond_dissociation_enthalpy_kcal_per_mol": 88.6}
{"substituent": "2-hydroxyethyl", "molecule": "CCCCCCO", "product": "[CH2]CC + [CH2]CCO", "bond_dissociation_enthalpy_kcal_per_mol": 88.8}
{"substituent": "2-oxopropyl", "molecule": "CCCCCC(C)=O", "product": "[CH2]CC + [CH2]CC(C)=O", "bond_dissociation_enthalpy_kcal_per_mol": 89.0}
{"substituent": "H", "molecule": "CCCC", "product": "[CH3] + [CH2]CC", "bond_dissociation_enthalpy_kcal_per_mol": 89.4}
{"substituent": "methylsulfinyl", "molecule": "CCCCS(C)=O", "product": "[CH2]CC + [CH2]S(C)=O", "bond_dissociation_enthalpy_kcal_per_mol": 89.7}
{"substituent": "phosphonooxy", "molecule": "CCCCOP(=O)(O)O", "product": "[CH2]CC + [CH2]OP(=O)(O)O", "bond_dissociation_enthalpy_kcal_per_mol": 90.8}

### Deprotonation enthalpy

{"substituent": "nitro", "molecule": "CC(C#N)CC[N+](=O)[O-]", "product": "C[C-](C#N)CC[N+](=O)[O-]", "deprotonation_enthalpy_kcal_per_mol": 362.0}
{"substituent": "carbamoyl", "molecule": "CC(C#N)CCC(N)=O", "product": "C[C-](C#N)CCC(N)=O", "deprotonation_enthalpy_kcal_per_mol": 362.8}
{"substituent": "cyano", "molecule": "CC(C#N)CCC#N", "product": "C[C-](C#N)CCC#N", "deprotonation_enthalpy_kcal_per_mol": 364.9}
{"substituent": "hydroxymethyl", "molecule": "CC(C#N)CCCO", "product": "C[C-](C#N)CCCO", "deprotonation_enthalpy_kcal_per_mol": 368.1}
{"substituent": "chloro", "molecule": "CC(C#N)CCCl", "product": "C[C-](C#N)CCCl", "deprotonation_enthalpy_kcal_per_mol": 368.4}
{"substituent": "acetoxy", "molecule": "CC(=O)OCCC(C)C#N", "product": "CC(=O)OCC[C-](C)C#N", "deprotonation_enthalpy_kcal_per_mol": 371.0}
{"substituent": "benzyl", "molecule": "CC(C#N)CCCc1ccccc1", "product": "C[C-](C#N)CCCc1ccccc1", "deprotonation_enthalpy_kcal_per_mol": 372.0}
{"substituent": "amino", "molecule": "CC(C#N)CCN", "product": "C[C-](C#N)CCN", "deprotonation_enthalpy_kcal_per_mol": 372.4}
{"substituent": "methylthio", "molecule": "CSCCC(C)C#N", "product": "CSCC[C-](C)C#N", "deprotonation_enthalpy_kcal_per_mol": 372.4}
{"substituent": "acetyl", "molecule": "CC(=O)CCC(C)C#N", "product": "CC(=O)CC[C-](C)C#N", "deprotonation_enthalpy_kcal_per_mol": 372.5}
{"substituent": "methoxycarbonyl", "molecule": "COC(=O)CCC(C)C#N", "product": "COC(=O)CC[C-](C)C#N", "deprotonation_enthalpy_kcal_per_mol": 372.7}
{"substituent": "phenyl", "molecule": "CC(C#N)CCc1ccccc1", "product": "C[C-](C#N)CCc1ccccc1", "deprotonation_enthalpy_kcal_per_mol": 373.3}
{"substituent": "aminomethyl", "molecule": "CC(C#N)CCCN", "product": "C[C-](C#N)CCCN", "deprotonation_enthalpy_kcal_per_mol": 373.4}
{"substituent": "hydroxy", "molecule": "CC(C#N)CCO", "product": "C[C-](C#N)CCO", "deprotonation_enthalpy_kcal_per_mol": 373.8}
{"substituent": "vinyl", "molecule": "C=CCCC(C)C#N", "product": "C=CCC[C-](C)C#N", "deprotonation_enthalpy_kcal_per_mol": 375.4}
{"substituent": "methoxy", "molecule": "COCCC(C)C#N", "product": "COCC[C-](C)C#N", "deprotonation_enthalpy_kcal_per_mol": 375.7}
{"substituent": "tert-butyl", "molecule": "CC(C#N)CCC(C)(C)C", "product": "C[C-](C#N)CCC(C)(C)C", "deprotonation_enthalpy_kcal_per_mol": 375.7}
{"substituent": "ethyl", "molecule": "CCCCC(C)C#N", "product": "CCCC[C-](C)C#N", "deprotonation_enthalpy_kcal_per_mol": 376.1}
{"substituent": "dimethylamino", "molecule": "CC(C#N)CCN(C)C", "product": "C[C-](C#N)CCN(C)C", "deprotonation_enthalpy_kcal_per_mol": 376.4}
{"substituent": "methyl", "molecule": "CCCC(C)C#N", "product": "CCC[C-](C)C#N", "deprotonation_enthalpy_kcal_per_mol": 376.7}